Calculated positions (Å) and forces (eV/Å, ±0.009), a distorted molecule. Atoms in the order of the SMILES, hydrogens last

**C#C[C@H](O)[C@H](O)C[S@](C)=O**

Energy above the relaxed shape: 0.206 eV

atom x y z Fx Fy Fz
C1 -1.322 -0.675 -2.880 -0.137 0.260 0.666
C2 -1.565 -0.383 -1.723 0.256 -0.750 -2.423
C3 -1.874 -0.104 -0.360 -0.692 0.838 1.107
O4 -2.489 1.192 -0.281 0.149 -0.587 -0.083
C5 -0.622 -0.113 0.488 0.529 -1.167 1.147
O6 -1.029 0.197 1.825 -1.150 -0.166 -1.200
C7 0.405 0.859 0.006 0.366 1.006 -0.039
S8 1.933 0.829 0.963 0.483 -0.590 -0.112
C9 2.604 -0.719 0.289 0.976 0.375 2.404
O10 1.600 0.513 2.383 -0.161 0.127 0.052
H11 -1.136 -0.896 -3.915 -0.055 0.082 0.501
H12 -2.553 -0.866 0.048 0.108 0.122 -0.132
H13 -2.552 1.347 0.665 -0.070 0.176 0.193
H14 -0.195 -1.144 0.451 -0.333 0.506 0.030
H15 -0.257 0.300 2.373 0.914 0.032 0.296
H16 0.038 1.882 0.118 -0.102 -0.092 -0.018
H17 0.700 0.733 -1.036 -0.084 -0.156 -0.017
H18 3.554 -0.900 0.882 -1.169 0.144 -0.758
H19 2.821 -0.570 -0.719 0.426 0.165 -1.730
H20 1.906 -1.520 0.442 -0.253 -0.329 0.112